**Calculated effects of one substituent (isolated molecules, 298.15 K, machine-learned potential, ±2 kJ/mol)**

Bond dissociation enthalpy:

substituent: molecule, product, bond dissociation enthalpy (kJ/mol)
isopropyl: CC(C)c1cc(C(N)=O)ccn1, CC(C)c1cc(C(N)=O)[c]cn1 + [H], 468
tert-butyl: CC(C)(C)c1cc(C(N)=O)ccn1, CC(C)(C)c1cc(C(N)=O)[c]cn1 + [H], 468
vinyl: C=Cc1cc(C(N)=O)ccn1, C=Cc1cc(C(N)=O)[c]cn1 + [H], 468
benzyl: NC(=O)c1ccnc(Cc2ccccc2)c1, NC(=O)c1[c]cnc(Cc2ccccc2)c1 + [H], 469
mercapto: NC(=O)c1ccnc(S)c1, NC(=O)c1[c]cnc(S)c1 + [H], 471
cyano: N#Cc1cc(C(N)=O)ccn1, N#Cc1cc(C(N)=O)[c]cn1 + [H], 471
formyl: NC(=O)c1ccnc(C=O)c1, NC(=O)c1[c]cnc(C=O)c1 + [H], 474
methoxy: COc1cc(C(N)=O)ccn1, COc1cc(C(N)=O)[c]cn1 + [H], 474

4-nitrophenyl: O=CC(Cc1cccs1)c1ccc([N+](=O)[O-])cc1, [CH]=O + O=[N+]([O-])c1ccc([CH]Cc2cccs2)cc1, 296
4-cyanophenyl: N#Cc1ccc(C(C=O)Cc2cccs2)cc1, N#Cc1ccc([CH]Cc2cccs2)cc1 + [CH]=O, 296
acetyl: CC(=O)C(C=O)Cc1cccs1, CC(=O)[CH]Cc1cccs1 + [CH]=O, 311
carbamoyl: NC(=O)C(C=O)Cc1cccs1, NC(=O)[CH]Cc1cccs1 + [CH]=O, 326
aminomethyl: NCC(C=O)Cc1cccs1, NC[CH]Cc1cccs1 + [CH]=O, 351
H: O=CCCc1cccs1, [CH]=O + [CH2]Cc1cccs1, 351

Deprotonation enthalpy:

substituent: molecule, product, deprotonation enthalpy (kJ/mol)
carboxy: COC(=O)C(N)C(=O)OCC(=O)O, COC(=O)[C-](N)C(=O)OCC(=O)O, 1386
cyano: COC(=O)C(N)C(=O)OCC#N, COC(=O)[C-](N)C(=O)OCC#N, 1424
hydroxymethyl: COC(=O)C(N)C(=O)OCCO, COC(=O)[C-](N)C(=O)OCCO, 1425
chloro: COC(=O)C(N)C(=O)OCCl, COC(=O)[C-](N)C(=O)OCCl, 1425
hydroxy: COC(=O)C(N)C(=O)OCO, COC(=O)[C-](N)C(=O)OCO, 1437
aminomethyl: COC(=O)C(N)C(=O)OCCN, COC(=O)[C-](N)C(=O)OCCN, 1450
benzyl: COC(=O)C(N)C(=O)OCCc1ccccc1, COC(=O)[C-](N)C(=O)OCCc1ccccc1, 1459
isopropyl: COC(=O)C(N)C(=O)OCC(C)C, COC(=O)[C-](N)C(=O)OCC(C)C, 1460